Calculated torsional profiles (gas phase, the rest relaxed at each angle, atoms numbered as in the SMILES, hydrogens last, machine-learned potential, ±0.4 kJ/mol):

CCc1cc(=O)[nH]c(=O)[nH]1:

C1-C2-C3-C4 angle (degrees): torsional energy (kJ/mol)
0: 0
15: 1
30: 3
45: 6
60: 6
75: 5
90: 2
105: 1
120: 1
135: 3
150: 5
165: 8
180: 9
195: 8
210: 5
225: 3
240: 1
255: 1
270: 2
285: 5
300: 6
315: 6
330: 3
345: 1

C/C(O)=C/CC#N:

C2-C4-C5-C6 angle (degrees): torsional energy (kJ/mol)
0: 16
15: 15
30: 12
45: 8
60: 5
75: 3
90: 2
105: 1
120: 0
135: 0
150: 1
165: 2
180: 2
195: 2
210: 1
225: 0
240: 0
255: 1
270: 2
285: 3
300: 5
315: 8
330: 12
345: 15

CC(=O)[C@@H]1C=CC=CC1=O:

C1-C2-C4-C5 angle (degrees): torsional energy (kJ/mol)
0: 16
15: 14
30: 11
45: 8
60: 6
75: 2
90: 0
105: 0
120: 1
135: 2
150: 3
165: 2
180: 1
195: 0
210: 0
225: 3
240: 7
255: 8
270: 8
285: 9
300: 10
315: 12
330: 14
345: 16

C=C=CCCCl:

C3-C4-C5-Cl6 angle (degrees): torsional energy (kJ/mol)
0: 24
15: 20
30: 12
45: 4
60: 0
75: 1
90: 7
105: 13
120: 15
135: 12
150: 6
165: 1
180: 0
195: 1
210: 6
225: 12
240: 15
255: 13
270: 7
285: 1
300: 0
315: 4
330: 12
345: 20

C=C[C@@H]1C[C@@H]1F:

C1-C2-C3-C4 angle (degrees): torsional energy (kJ/mol)
0: 7
15: 8
30: 9
45: 10
60: 11
75: 11
90: 10
105: 9
120: 10
135: 12
150: 13
165: 11
180: 6
195: 2
210: 0
225: 0
240: 3
255: 7
270: 10
285: 12
300: 10
315: 8
330: 6
345: 6